**Computed isomers (gas phase, 298.15 K)**

C13H20BN3O3 (±0.04 eV)

isomer: relative enthalpy (eV)
- CNc1cc(NC(=O)[C@@H]2CCCCN2)ccc1B(O)O: 0.000
- OB(OC[C@@]12NCC[C@@H]1CCCCO2)c1cnccn1: 1.747

C10H14N2S (±0.02 eV)

- C1CC[C@@H]2Cc3nsnc3C[C@H]2C1: 0.000
- c1cc(SCC2CCCC2)ncn1: 0.724
- NCc1cccc2c1SCNCC2: 0.815
- c1cncc(SC2CCNCC2)c1: 0.967
- N#C[C@@]12C[C@@]13SCC[C@H]3C[C@@H]2CN: 1.460
- c1cc(SC2CCCCC2)cnn1: 1.576
- C(=C\n1cccc1)/[C@@H]1CNCSC1: 1.723

C12H16Br2FNO2 (±0.012 eV)

- C=C[C@@H]1N[C@@H](C(C)=O)[C@@H](F)[C@]2(Br)C[C@@H](Br)CO[C@H]12: 0.000
- C=C[C@@H]1N[C@@H](C(C)=O)[C@@H](F)[C@@]2(Br)C[C@@H](Br)CO[C@@H]12: 0.195
- C=C[C@@H]1N[C@@H](C(C)=O)[C@@H](F)[C@]2(Br)C[C@@H](Br)CO[C@@H]12: 0.220
- C=C[C@@H]1N[C@@H](C(C)=O)[C@@H](F)[C@@]2(Br)C[C@H](Br)CO[C@H]12: 0.232

C10H14F2 (±0.02 eV)

- CC(C)[C@H]1C=C[C@@H](C(F)F)C=C1: 0.000
- C=C(C)[C@@H]1C=CCC[C@H]1C(F)F: 0.049
- C=CC[C@@H]1C=CCC[C@H]1C(F)F: 0.197
- FC(F)[C@@H]1CCC=C[C@H]1C1CC1: 0.426
- FC(F)C1=CCC[C@@H]1C1CCC1: 0.545